Computed bond dissociation enthalpies (gas phase, 298.15 K, ±0.02 eV)

**ClCCC(Cl)c1cccs1**

bond: radicals formed, bond dissociation enthalpy (eV)
- C-Cl: ClCC[CH]c1cccs1 + chlorine atom ([Cl]), 3.027
- C-C: [CH2]CCl + Cl[CH]c1cccs1, 3.261
- C-H: ClCC[C](Cl)c1cccs1 + hydrogen atom ([H]), 3.634
- C-Cl: chlorine atom ([Cl]) + [CH2]CC(Cl)c1cccs1, 3.699
- C-C: [CH2]Cl + [CH2]C(Cl)c1cccs1, 3.887
- C-H: Cl[CH]CC(Cl)c1cccs1 + hydrogen atom ([H]), 4.249
- C-H: ClC[CH]C(Cl)c1cccs1 + hydrogen atom ([H]), 4.319
- C-C: Cl[CH]CCCl + [c]1cccs1, 4.586
- C-H: ClCCC(Cl)c1c[c]cs1 + hydrogen atom ([H]), 5.018
- C-H: ClCCC(Cl)c1[c]ccs1 + hydrogen atom ([H]), 5.033
- C-H: ClCCC(Cl)c1cc[c]s1 + hydrogen atom ([H]), 5.101

**C=CN1CCC([N+](=O)[O-])CC1=O**

- C-N: C=CN1CC[CH]CC1=O + O=[N+][O-], 2.640
- C-H: C=CN1[CH]CC([N+](=O)[O-])CC1=O + hydrogen atom ([H]), 4.047
- C-H: C=CN1CC[C]([N+](=O)[O-])CC1=O + hydrogen atom ([H]), 4.088
- C-H: C=CN1CCC([N+](=O)[O-])[CH]C1=O + hydrogen atom ([H]), 4.144
- C-H: C=CN1C[CH]C([N+](=O)[O-])CC1=O + hydrogen atom ([H]), 4.347
- C-N: vinyl radical ([CH]=C) + O=C1CC([N+](=O)[O-])CC[N]1, 4.721
- C-H: [CH]=CN1CCC([N+](=O)[O-])CC1=O + hydrogen atom ([H]), 4.852
- C-H: C=[C]N1CCC([N+](=O)[O-])CC1=O + hydrogen atom ([H]), 4.868